## Conformers, calculated (gas phase, atoms numbered as in the SMILES, hydrogens last, from a machine-learned potential, ±0.4 kJ/mol)

### CC(=O)N[C@@H]1C[C@@H](N(C)c2ccncn2)[C@](B(O)O)(C(C)=O)C1

{"conformer": "1", "shape": "C1-C2-N4-C5 177°; C2-N4-C5-C6 -75°; C6-C7-N8-C9 29°; C7-N8-C10-C11 161°; C7-C16-B17-O18 151°; hydrogen bond N4-H···O22 2.19 Å; hydrogen bond O19-H···N15 1.85 Å", "relative_energy_kj_per_mol": 0.00}
{"conformer": "2", "shape": "C1-C2-N4-C5 176°; C2-N4-C5-C6 -76°; C6-C7-N8-C9 32°; C7-N8-C10-C11 -178°; C7-C16-B17-O18 69°; hydrogen bond N4-H···O22 2.15 Å", "relative_energy_kj_per_mol": 3.45}
{"conformer": "3", "shape": "C1-C2-N4-C5 -180°; C2-N4-C5-C6 -168°; C6-C7-N8-C9 35°; C7-N8-C10-C11 162°; C7-C16-B17-O18 136°; hydrogen bond O19-H···N15 1.92 Å", "relative_energy_kj_per_mol": 6.23}
{"conformer": "4", "shape": "C1-C2-N4-C5 -179°; C2-N4-C5-C6 -166°; C6-C7-N8-C9 44°; C7-N8-C10-C11 5°; C7-C16-B17-O18 105°", "relative_energy_kj_per_mol": 10.74}
{"conformer": "5", "shape": "C1-C2-N4-C5 6°; C2-N4-C5-C6 -72°; C6-C7-N8-C9 30°; C7-N8-C10-C11 159°; C7-C16-B17-O18 142°; hydrogen bond O19-H···N15 1.87 Å", "relative_energy_kj_per_mol": 17.62}

### CC(=O)N[C@@H]1C[C@H](N(C)c2ccncn2)[C@](B(O)O)(C(C)=O)C1

{"conformer": "1", "shape": "C1-C2-N4-C5 175°; C2-N4-C5-C6 -69°; C6-C7-N8-C9 115°; C7-N8-C10-C11 165°; C7-C16-B17-O18 -2°; hydrogen bond N4-H···O22 2.03 Å", "relative_energy_kj_per_mol": 0.00}
{"conformer": "2", "shape": "C1-C2-N4-C5 -178°; C2-N4-C5-C6 -154°; C6-C7-N8-C9 129°; C7-N8-C10-C11 -175°; C7-C16-B17-O18 179°", "relative_energy_kj_per_mol": 9.15}
{"conformer": "3", "shape": "C1-C2-N4-C5 179°; C2-N4-C5-C6 -83°; C6-C7-N8-C9 115°; C7-N8-C10-C11 -15°; C7-C16-B17-O18 5°", "relative_energy_kj_per_mol": 13.60}
{"conformer": "4", "shape": "C1-C2-N4-C5 180°; C2-N4-C5-C6 -151°; C6-C7-N8-C9 -37°; C7-N8-C10-C11 18°; C7-C16-B17-O18 -7°", "relative_energy_kj_per_mol": 26.84}
{"conformer": "5", "shape": "C1-C2-N4-C5 11°; C2-N4-C5-C6 -153°; C6-C7-N8-C9 -37°; C7-N8-C10-C11 9°; C7-C16-B17-O18 -153°", "relative_energy_kj_per_mol": 29.50}

### CN(CO)c1cc2ccc(Cl)c(Cl)c2c(S)c1NO

{"conformer": "1", "shape": "C1-N2-C3-O4 -62°; N2-C3-O4-H25 -76°; C1-N2-C5-C6 24°; C14-C15-S16-H29 -154°; C15-C17-N18-O19 80°", "relative_energy_kj_per_mol": 0.00}
{"conformer": "2", "shape": "C1-N2-C3-O4 -101°; N2-C3-O4-H25 -77°; C1-N2-C5-C6 -13°; C14-C15-S16-H29 50°; C15-C17-N18-O19 116°", "relative_energy_kj_per_mol": 11.61}
{"conformer": "3", "shape": "C1-N2-C3-O4 -62°; N2-C3-O4-H25 -77°; C1-N2-C5-C6 20°; C14-C15-S16-H29 87°; C15-C17-N18-O19 -124°", "relative_energy_kj_per_mol": 13.61}
{"conformer": "4", "shape": "C1-N2-C3-O4 176°; N2-C3-O4-H25 86°; C1-N2-C5-C6 43°; C14-C15-S16-H29 -169°; C15-C17-N18-O19 79°; hydrogen bond O19-H···O4 1.97 Å", "relative_energy_kj_per_mol": 16.48}
{"conformer": "5", "shape": "C1-N2-C3-O4 67°; N2-C3-O4-H25 63°; C1-N2-C5-C6 105°; C14-C15-S16-H29 136°; C15-C17-N18-O19 111°", "relative_energy_kj_per_mol": 20.26}

### CP(C)Cc1ncnc2nc(O)cc(NO)c12

{"conformer": "1", "shape": "C1-P2-C4-C5 -67°; P2-C4-C5-N6 97°; N10-C11-O12-H27 0°; C13-C14-N15-O16 -13°; C14-N15-O16-H30 120°", "relative_energy_kj_per_mol": 0.00}
{"conformer": "2", "shape": "C1-P2-C4-C5 170°; P2-C4-C5-N6 -96°; N10-C11-O12-H27 0°; C13-C14-N15-O16 11°; C14-N15-O16-H30 60°", "relative_energy_kj_per_mol": 7.61}
{"conformer": "3", "shape": "C1-P2-C4-C5 -178°; P2-C4-C5-N6 -21°; N10-C11-O12-H27 0°; C13-C14-N15-O16 -18°; C14-N15-O16-H30 120°", "relative_energy_kj_per_mol": 18.09}
{"conformer": "4", "shape": "C1-P2-C4-C5 -67°; P2-C4-C5-N6 97°; N10-C11-O12-H27 -179°; C13-C14-N15-O16 -12°; C14-N15-O16-H30 122°", "relative_energy_kj_per_mol": 23.92}

### FC(F)[C@@H]1CC[C@@H]1F

{"conformer": "1", "shape": "F1-C2-C4-C5 178°", "relative_energy_kj_per_mol": 0.00}
{"conformer": "2", "shape": "F1-C2-C4-C5 -66°", "relative_energy_kj_per_mol": 0.91}
{"conformer": "3", "shape": "F1-C2-C4-C5 51°", "relative_energy_kj_per_mol": 5.79}
{"conformer": "4", "shape": "F1-C2-C4-C5 37°", "relative_energy_kj_per_mol": 8.51}
{"conformer": "5", "shape": "F1-C2-C4-C5 164°", "relative_energy_kj_per_mol": 11.92}

### FC(F)[C@@H]1CC[C@H]1F

{"conformer": "1", "shape": "F1-C2-C4-C5 51°", "relative_energy_kj_per_mol": 0.00}
{"conformer": "2", "shape": "F1-C2-C4-C5 -67°", "relative_energy_kj_per_mol": 4.44}
{"conformer": "3", "shape": "F1-C2-C4-C5 51°", "relative_energy_kj_per_mol": 10.36}